Bonds broken and formed, computed (gas phase, 298.15 K, bond dissociation enthalpies in kJ/mol, ±2 kJ/mol):

CC(=O)Cn1cccn1 + Cl -> CC(=O)CCl + c1cn[nH]c1; broken C-N in CC(=O)Cn1cccn1 373.4, Cl-H in Cl 431.1; formed C-Cl in CC(=O)CCl 318.9, N-H in c1cn[nH]c1 455.7; ΔH 804.5 - 774.6 = 29.9 kJ/mol